**Heats of reaction, calculated (gas phase, 298.15 K, from a machine-learned potential, ±2 kJ/mol)**

reaction: type; reaction enthalpy (kJ/mol); ΔG (kJ/mol)
C#CCON=O + ClCl -> C#CC(Cl)ON=O + Cl: chlorination of a saturated carbon; -112.3; -110.3
C=CCOC=CF + C=CC=C -> FC=COCC1CC=CCC1: Diels-Alder reaction with 1,3-butadiene; -172.1; -109.9
C#CCC#CCCl + C -> C#CCC#CC + CCl: exchange of groups with methane; -0.6; -7.5
CC(=S)C1CCC1 + C -> CC1CCC1 + CC=S: exchange of groups with methane; 30.5; 21.9